Electron affinities of radicals, computed (gas phase, 298.15 K, machine-learned potential, ±0.5 kcal/mol)

radical: anion | electron affinity (kcal/mol)
COC(=O)[CH]OC(=O)C(N)N: COC(=O)[CH-]OC(=O)C(N)N | 45.5
COC(=O)COC(=O)[C](N)N: COC(=O)COC(=O)[C-](N)N | 20.0
COC(=O)COC(=O)C([NH])N: COC(=O)COC(=O)C([NH-])N | 38.8
C[C](C=O)CS: C[C-](C=O)CS | 44.0
CC(C=O)C[S]: CC(C=O)C[S-] | 55.0